Conformers (calculated, isolated molecules, atoms numbered as in the SMILES, hydrogens last, ±0.4 kJ/mol)

CC(C)[C@@H](NCc1ccccc1)C(=O)O:

{"conformer": "1", "shape": "C1-C2-C4-N5 65°; C2-C4-N5-C6 -166°; C4-N5-C6-C7 -172°; N5-C6-C7-C8 -79°; C2-C4-C13-O14 -106°", "relative_energy_kj_per_mol": 0.00}
{"conformer": "2", "shape": "C1-C2-C4-N5 68°; C2-C4-N5-C6 -148°; C4-N5-C6-C7 -180°; N5-C6-C7-C8 77°; C2-C4-C13-O14 70°; hydrogen bond O15-H···N5 1.88 Å", "relative_energy_kj_per_mol": 0.39}
{"conformer": "3", "shape": "C1-C2-C4-N5 67°; C2-C4-N5-C6 -138°; C4-N5-C6-C7 -73°; N5-C6-C7-C8 96°; C2-C4-C13-O14 67°; hydrogen bond O15-H···N5 1.94 Å", "relative_energy_kj_per_mol": 3.30}
{"conformer": "4", "shape": "C1-C2-C4-N5 -173°; C2-C4-N5-C6 -160°; C4-N5-C6-C7 179°; N5-C6-C7-C8 82°; C2-C4-C13-O14 88°; hydrogen bond O15-H···N5 1.94 Å", "relative_energy_kj_per_mol": 3.54}
{"conformer": "5", "shape": "C1-C2-C4-N5 66°; C2-C4-N5-C6 -162°; C4-N5-C6-C7 71°; N5-C6-C7-C8 53°; C2-C4-C13-O14 70°", "relative_energy_kj_per_mol": 3.56}

CC(C)[C@@H](Nc1ccc([N+](=O)[O-])cc1)C(=O)O:

{"conformer": "1", "shape": "C1-C2-C4-N5 -74°; C2-C4-N5-C6 -87°; C4-N5-C6-C7 -167°; C8-C9-N10-O11 -179°; C2-C4-C15-O16 -113°", "relative_energy_kj_per_mol": 0.00}
{"conformer": "2", "shape": "C1-C2-C4-N5 -173°; C2-C4-N5-C6 -177°; C4-N5-C6-C7 20°; C8-C9-N10-O11 0°; C2-C4-C15-O16 -76°", "relative_energy_kj_per_mol": 2.58}
{"conformer": "3", "shape": "C1-C2-C4-N5 -58°; C2-C4-N5-C6 -175°; C4-N5-C6-C7 19°; C8-C9-N10-O11 2°; C2-C4-C15-O16 -84°", "relative_energy_kj_per_mol": 5.46}
{"conformer": "4", "shape": "C1-C2-C4-N5 -72°; C2-C4-N5-C6 -87°; C4-N5-C6-C7 12°; C8-C9-N10-O11 0°; C2-C4-C15-O16 72°", "relative_energy_kj_per_mol": 8.46}
{"conformer": "5", "shape": "C1-C2-C4-N5 -60°; C2-C4-N5-C6 -116°; C4-N5-C6-C7 25°; C8-C9-N10-O11 178°; C2-C4-C15-O16 61°", "relative_energy_kj_per_mol": 8.66}

CC(C)N[C@@H](Br)C(=O)O:

{"conformer": "1", "shape": "C1-C2-N4-C5 180°; C2-N4-C5-Br6 57°; N4-C5-C7-O8 -27°; C5-C7-O9-H19 177°", "relative_energy_kj_per_mol": 0.00}
{"conformer": "2", "shape": "C1-C2-N4-C5 -179°; C2-N4-C5-Br6 60°; N4-C5-C7-O8 141°; C5-C7-O9-H19 -179°", "relative_energy_kj_per_mol": 5.42}
{"conformer": "3", "shape": "C1-C2-N4-C5 -102°; C2-N4-C5-Br6 67°; N4-C5-C7-O8 140°; C5-C7-O9-H19 -179°", "relative_energy_kj_per_mol": 12.13}
{"conformer": "4", "shape": "C1-C2-N4-C5 72°; C2-N4-C5-Br6 71°; N4-C5-C7-O8 -160°; C5-C7-O9-H19 -4°; hydrogen bond O9-H···N4 1.98 Å", "relative_energy_kj_per_mol": 22.39}
{"conformer": "5", "shape": "C1-C2-N4-C5 178°; C2-N4-C5-Br6 -44°; N4-C5-C7-O8 -154°; C5-C7-O9-H19 -10°; hydrogen bond O9-H···N4 2.02 Å", "relative_energy_kj_per_mol": 24.99}

19
CC(C)N[C@@H](Br)C(=O)O conformer 1, 0.00 kJ/mol
C -1.273 1.183 1.663
C -0.193 0.990 0.615
C -0.453 1.842 -0.615
N -0.153 -0.427 0.263
C 0.752 -0.863 -0.680
Br 2.734 -0.442 -0.248
C 0.762 -2.368 -0.756
O 0.468 -3.084 0.163
O 1.128 -2.804 -1.967
H -1.094 0.547 2.531
H -1.288 2.217 2.002
H -2.251 0.936 1.251
H 0.777 1.277 1.038
H -0.547 2.886 -0.322
H 0.364 1.778 -1.334
H -1.378 1.532 -1.102
H -0.164 -1.042 1.068
H 0.660 -0.389 -1.647
H 1.149 -3.768 -1.921

19
CC(C)N[C@@H](Br)C(=O)O conformer 2, 5.42 kJ/mol
C -0.351 -1.325 -1.868
C 0.371 -0.286 -1.029
C 1.769 -0.747 -0.659
N -0.432 -0.041 0.170
C 0.018 0.896 1.086
Br 0.232 2.802 0.334
C -0.922 1.096 2.247
O -0.568 1.260 3.381
O -2.209 1.058 1.858
H -0.410 -2.271 -1.330
H 0.180 -1.488 -2.804
H -1.364 -1.001 -2.109
H 0.450 0.648 -1.599
H 2.329 0.024 -0.132
H 2.323 -0.987 -1.565
H 1.721 -1.639 -0.034
H -1.411 0.090 -0.047
H 1.017 0.705 1.452
H -2.742 1.206 2.649

19
CC(C)N[C@@H](Br)C(=O)O conformer 3, 12.13 kJ/mol
C 0.139 -0.389 2.058
C 0.675 -0.618 0.651
C 2.182 -0.421 0.592
N 0.027 0.273 -0.314
C -0.961 -0.222 -1.133
Br -2.733 -0.790 -0.189
C -1.456 0.769 -2.151
O -1.713 0.494 -3.289
O -1.558 2.006 -1.634
H -0.938 -0.533 2.095
H 0.610 -1.078 2.759
H 0.369 0.627 2.383
H 0.433 -1.635 0.339
H 2.681 -1.088 1.294
H 2.560 -0.617 -0.409
H 2.437 0.605 0.859
H -0.167 1.199 0.039
H -0.697 -1.156 -1.610
H -1.892 2.573 -2.340

19
CC(C)N[C@@H](Br)C(=O)O conformer 4, 22.39 kJ/mol
C 0.602 1.208 -1.306
C 0.831 -0.123 -0.612
C 2.236 -0.213 -0.048
N -0.116 -0.289 0.502
C -1.472 -0.537 0.149
Br -1.790 -2.329 -0.603
C -2.421 -0.309 1.336
O -3.521 -0.762 1.416
O -1.904 0.521 2.253
H 1.314 1.324 -2.122
H 0.743 2.029 -0.603
H -0.396 1.287 -1.734
H 0.685 -0.936 -1.333
H 2.970 -0.105 -0.843
H 2.403 0.576 0.686
H 2.404 -1.177 0.435
H 0.212 -1.030 1.113
H -1.780 0.138 -0.645
H -1.001 0.727 1.959